Reaction energies (calculated, isolated molecules, 298.15 K, ±0.04 eV)

reaction: type; reaction enthalpy (eV); Gibbs energy of reaction (eV)
C=COC(C=Cc1ccc(C#N)cc1)CC#N + C (methane) -> C=COC(C=C)CC#N + Cc1ccc(C#N)cc1: exchange of groups with methane; 0.308; 0.165
C=COC(C=Cc1ccc(C#N)cc1)CC#N + BrBr (bromine) -> N#CCC(C=Cc1ccc(C#N)cc1)OC(Br)CBr: addition of bromine to the C=C bond; -1.231; -0.719
C=COC(C=Cc1ccc(C#N)cc1)CC#N + O (water) -> C=COC(C=Cc1ccc(C(N)=O)cc1)CC#N: addition of water to the C≡N bond; -0.740; -0.243
C=COC(C=Cc1ccc(C#N)cc1)CC#N + ClCl (chlorine) -> C=COC(C=Cc1ccc(C#N)c(Cl)c1)CC#N + Cl (hydrogen chloride): chlorination of the aromatic ring; -1.181; -1.154
C=COC(C=Cc1ccc(C#N)cc1)CC#N + Cl (hydrogen chloride) -> C=COC(CC#N)CC(Cl)c1ccc(C#N)cc1: addition of hydrogen chloride to the C=C bond; -0.531; -0.030
C=COC(C=Cc1ccc(C#N)cc1)CC#N + O (water) -> CC(O)OC(C=Cc1ccc(C#N)cc1)CC#N: addition of water to the C=C bond; -0.739; -0.260
C=COC(C=Cc1ccc(C#N)cc1)CC#N + O[N+](=O)[O-] (nitric acid) -> C=COC(C=Cc1ccc(C#N)c([N+](=O)[O-])c1)CC#N + O (water): nitration of the aromatic ring with nitric acid; -0.980; -0.903
C=COC(C=Cc1ccc(C#N)cc1)CC#N + BrBr (bromine) -> C=COC(CC#N)C(Br)C(Br)c1ccc(C#N)cc1: addition of bromine to the C=C bond; -0.952; -0.439
NCOC(=O)c1cccc(C2CC2)c1 + ClCl (chlorine) -> NCOC(=O)c1ccc(Cl)c(C2CC2)c1 + Cl (hydrogen chloride): chlorination of the aromatic ring; -1.238; -1.226
NCOC(=O)c1cccc(C2CC2)c1 + [H][H] (hydrogen) -> CC(C)c1cccc(C(=O)OCN)c1: opening of the three-membered ring with hydrogen; -1.627; -1.275
NCOC(=O)c1cccc(C2CC2)c1 + ClCl (chlorine) -> NC(Cl)OC(=O)c1cccc(C2CC2)c1 + Cl (hydrogen chloride): chlorination of a saturated carbon; -1.292; -1.257
NCOC(=O)c1cccc(C2CC2)c1 + O (water) -> NCO + O=C(O)c1cccc(C2CC2)c1: hydrolysis of the C(=O)-O bond; 0.186; 0.116
NCOC(=O)c1cccc(C2CC2)c1 + ClCl (chlorine) -> NCOC(=O)c1cccc(C2CC2)c1Cl + Cl (hydrogen chloride): chlorination of the aromatic ring; -0.996; -0.987
NCOC(=O)c1cccc(C2CC2)c1 + [H][H] (hydrogen) -> CCCc1cccc(C(=O)OCN)c1: opening of the three-membered ring with hydrogen; -1.528; -1.208
NCOC(=O)c1cccc(C2CC2)c1 + ClCl (chlorine) -> NCOC(=O)c1cccc(C2(Cl)CC2)c1 + Cl (hydrogen chloride): chlorination of a saturated carbon; -1.259; -1.220
NCOC(=O)c1cccc(C2CC2)c1 + O[N+](=O)[O-] (nitric acid) -> NCOC(=O)c1cc(C2CC2)ccc1[N+](=O)[O-] + O (water): nitration of the aromatic ring with nitric acid; -1.015; -0.970